**Conformers, calculated (isolated molecules, atoms numbered as in the SMILES, hydrogens last, machine-learned potential, ±0.4 kJ/mol)**

CN1CN(C(C)(C)C/C=N/O)C[C@H]2SCN[C@H]21:

{"conformer": "1", "shape": "C3-N4-C5-C6 66°; N4-C5-C8-C9 45°; C5-C8-C9-N10 -124°; C9-N10-O11-H32 179°; C1 on N2 axial; C5 on N4 equatorial; S14 on C13 equatorial; N16 on C17 axial", "delta_e_kj_per_mol": 0.0}
{"conformer": "2", "shape": "C3-N4-C5-C6 175°; N4-C5-C8-C9 -57°; C5-C8-C9-N10 -119°; C9-N10-O11-H32 180°; C1 on N2 axial; C5 on N4 equatorial; S14 on C13 equatorial; N16 on C17 axial", "delta_e_kj_per_mol": 1.8}
{"conformer": "3", "shape": "C3-N4-C5-C6 177°; N4-C5-C8-C9 176°; C5-C8-C9-N10 111°; C9-N10-O11-H32 -179°", "delta_e_kj_per_mol": 4.0}
{"conformer": "4", "shape": "C3-N4-C5-C6 177°; N4-C5-C8-C9 179°; C5-C8-C9-N10 -112°; C9-N10-O11-H32 179°", "delta_e_kj_per_mol": 4.8}
{"conformer": "5", "shape": "C3-N4-C5-C6 -62°; N4-C5-C8-C9 180°; C5-C8-C9-N10 -112°; C9-N10-O11-H32 179°; C1 on N2 axial; C5 on N4 equatorial; S14 on C13 equatorial; N16 on C17 axial", "delta_e_kj_per_mol": 6.2}

CN1CN[C@H](Br)[C@H](C(F)(F)F)[C@H]([N+](=O)[O-])C1:

{"conformer": "1", "shape": "C5-C7-C8-F9 165°; C7-C12-N13-O14 -81°", "delta_e_kj_per_mol": 0.0}
{"conformer": "2", "shape": "C5-C7-C8-F9 -173°; C7-C12-N13-O14 16°", "delta_e_kj_per_mol": 7.2}
{"conformer": "3", "shape": "C5-C7-C8-F9 48°; C7-C12-N13-O14 -88°", "delta_e_kj_per_mol": 7.7}
{"conformer": "4", "shape": "C5-C7-C8-F9 -146°; C7-C12-N13-O14 34°", "delta_e_kj_per_mol": 12.2}
{"conformer": "5", "shape": "C5-C7-C8-F9 -164°; C7-C12-N13-O14 -128°", "delta_e_kj_per_mol": 18.5}

CN1CN[C@H](Br)[C@@H](C(F)(F)F)[C@@H]([N+](=O)[O-])C1:

{"conformer": "1", "shape": "C5-C7-C8-F9 145°; C7-C12-N13-O14 163°", "delta_e_kj_per_mol": 0.0}
{"conformer": "2", "shape": "C5-C7-C8-F9 -179°; C7-C12-N13-O14 128°", "delta_e_kj_per_mol": 4.6}
{"conformer": "3", "shape": "C5-C7-C8-F9 -170°; C7-C12-N13-O14 -178°", "delta_e_kj_per_mol": 8.1}
{"conformer": "4", "shape": "C5-C7-C8-F9 -177°; C7-C12-N13-O14 -44°", "delta_e_kj_per_mol": 12.2}
{"conformer": "5", "shape": "C5-C7-C8-F9 173°; C7-C12-N13-O14 -42°", "delta_e_kj_per_mol": 19.5}

CN1CN[C@H](S(C)(=O)=O)C[C@H]2CC[C@@H](OC3CCCC3)[C@@H]21:

{"conformer": "1", "shape": "N4-C5-S6-C7 59°; C13-C14-O15-C16 -64°; C14-O15-C16-C17 -62°", "delta_e_kj_per_mol": 0.0}
{"conformer": "2", "shape": "N4-C5-S6-C7 -65°; C13-C14-O15-C16 -79°; C14-O15-C16-C17 -81°", "delta_e_kj_per_mol": 2.8}
{"conformer": "3", "shape": "N4-C5-S6-C7 153°; C13-C14-O15-C16 -73°; C14-O15-C16-C17 -71°", "delta_e_kj_per_mol": 3.5}
{"conformer": "4", "shape": "N4-C5-S6-C7 154°; C13-C14-O15-C16 -86°; C14-O15-C16-C17 -157°", "delta_e_kj_per_mol": 4.8}

CN1CN[C@H](S(C)(=O)=O)C[C@@H]2CC[C@H](OC3CCCC3)[C@H]21:

{"conformer": "1", "shape": "N4-C5-S6-C7 -66°; C13-C14-O15-C16 80°; C14-O15-C16-C17 79°", "delta_e_kj_per_mol": 0.0}
{"conformer": "2", "shape": "N4-C5-S6-C7 61°; C13-C14-O15-C16 79°; C14-O15-C16-C17 -170°", "delta_e_kj_per_mol": 3.3}
{"conformer": "3", "shape": "N4-C5-S6-C7 55°; C13-C14-O15-C16 91°; C14-O15-C16-C17 168°", "delta_e_kj_per_mol": 4.1}
{"conformer": "4", "shape": "N4-C5-S6-C7 -66°; C13-C14-O15-C16 169°; C14-O15-C16-C17 -73°", "delta_e_kj_per_mol": 6.7}
{"conformer": "5", "shape": "N4-C5-S6-C7 -67°; C13-C14-O15-C16 94°; C14-O15-C16-C17 168°", "delta_e_kj_per_mol": 6.9}

CN1CN[C@]2(CO)C[C@@H](C(F)(F)F)S[C@]2([Si](C)(C)C)C1:

{"conformer": "1", "shape": "N4-C5-C6-O7 -50°; C5-C6-O7-H29 37°; C8-C9-C10-F11 -64°; S14-C15-Si16-C17 -171°; C1 on N2 equatorial; C6 on C5 axial; C8 on C5 equatorial; S14 on C15 axial; Si16 on C15 equatorial; hydrogen bond O7-H···N4 2.12 Å", "delta_e_kj_per_mol": 0.0}
{"conformer": "2", "shape": "N4-C5-C6-O7 66°; C5-C6-O7-H29 -14°; C8-C9-C10-F11 56°; S14-C15-Si16-C17 -173°; hydrogen bond O7-H···N2 1.88 Å", "delta_e_kj_per_mol": 14.7}
{"conformer": "3", "shape": "N4-C5-C6-O7 -51°; C5-C6-O7-H29 180°; C8-C9-C10-F11 -65°; S14-C15-Si16-C17 -172°; C1 on N2 axial; C6 on C5 axial; C8 on C5 equatorial; S14 on C15 axial; Si16 on C15 equatorial", "delta_e_kj_per_mol": 16.8}
{"conformer": "4", "shape": "N4-C5-C6-O7 -56°; C5-C6-O7-H29 40°; C8-C9-C10-F11 55°; S14-C15-Si16-C17 -52°; hydrogen bond O7-H···N4 2.20 Å", "delta_e_kj_per_mol": 16.9}
{"conformer": "5", "shape": "N4-C5-C6-O7 -50°; C5-C6-O7-H29 -81°; C8-C9-C10-F11 55°; S14-C15-Si16-C17 -170°; C1 on N2 equatorial; C6 on C5 axial; C8 on C5 equatorial; S14 on C15 axial; Si16 on C15 equatorial", "delta_e_kj_per_mol": 18.9}